Binding of pairs of molecules (computed, gas phase, best geometry found, against the relaxed molecules far apart, ±0.1 kcal/mol):

| pair | binding energy (kcal/mol) | closest contact |
| --- | --- | --- |
| CSCCCO with F | 10.9 | O···H 1.65 Å |

18
CSCCCO and F, binding energy 10.9 kcal/mol
C -0.15 -1.42 -2.03
S 0.05 -1.92 -0.31
C 1.40 -0.82 0.17
C 1.09 0.67 0.18
C -0.05 1.07 1.10
O -1.33 0.74 0.55
H -0.48 -0.39 -2.12
H -0.91 -2.07 -2.46
H 0.78 -1.56 -2.58
H 1.67 -1.15 1.18
H 2.26 -1.03 -0.47
H 1.99 1.20 0.51
H 0.87 1.03 -0.83
H -0.07 2.14 1.25
H 0.06 0.59 2.08
H -1.34 -0.21 0.40
F -3.25 1.76 1.96
H -2.59 1.37 1.42